Heats of reaction (computed, isolated molecules, 298.15 K, ±0.04 eV)

{"reaction": "COC(=O)c1nc(C(Cl)c2ccccc2)co1 + Cl -> COC(=O)c1nc(Cc2ccccc2)co1 + ClCl", "type": "reverse of the chlorination of a saturated carbon", "reaction_enthalpy_ev": 1.166, "gibbs_energy_of_reaction_ev": 1.133}
{"reaction": "COC(=O)c1nc(N(C)C)c(Cl)o1 + Cl -> COC(=O)c1nc(N(C)C)co1 + ClCl", "type": "reverse of the chlorination of the aromatic ring", "reaction_enthalpy_ev": 1.002, "gibbs_energy_of_reaction_ev": 0.986}